Computed bond dissociation enthalpies of NS(=O)(=O)C1CCC(B(O)O)CN1 (gas phase, 298.15 K, from a machine-learned potential, ±0.6 kcal/mol):

bond: radicals formed | bond dissociation enthalpy (kcal/mol)
B-O: NS(=O)(=O)C1CCC([B]O)CN1 + [OH] | 147.0
O-H: NS(=O)(=O)C1CCC(B([O])O)CN1 + [H] | 112.4
N-H: [NH]S(=O)(=O)C1CCC(B(O)O)CN1 + [H] | 106.9
C-H: NS(=O)(=O)C1[CH]CC(B(O)O)CN1 + [H] | 100.8
C-B: NS(=O)(=O)C1CC[CH]CN1 + O[B]O | 100.0
C-H: NS(=O)(=O)C1C[CH]C(B(O)O)CN1 + [H] | 99.4
N-H: NS(=O)(=O)C1CCC(B(O)O)C[N]1 + [H] | 95.7
C-H: NS(=O)(=O)C1CCC(B(O)O)[CH]N1 + [H] | 92.9
C-H: NS(=O)(=O)C1CC[C](B(O)O)CN1 + [H] | 92.4
C-H: NS(=O)(=O)[C]1CCC(B(O)O)CN1 + [H] | 88.7
N-S: [NH2] + O=[S](=O)C1CCC(B(O)O)CN1 | 77.3
C-S: N[S](=O)=O + OB(O)C1CC[CH]NC1 | 70.2